Isomers (calculated, gas phase, 298.15 K)

C13H18F3NO3S2 (±0.014 eV)

isomer,relative enthalpy (eV)
CC(=O)N[C@H]1SC[C@@H](C(F)(F)F)[C@H]1S[C@H]1CCC[C@H]1C(=O)O,0.000
CC(=O)N[C@H]1SC[C@H](C(F)(F)F)[C@H]1S[C@H]1CCC[C@@H]1C(=O)O,0.102
CC(=O)N[C@H]1SC[C@H](C(F)(F)F)[C@@H]1S[C@@H]1CCC[C@@H]1C(=O)O,0.030
CC(=O)N[C@H]1SC[C@H](C(F)(F)F)[C@H]1S[C@@H]1CCC[C@H]1C(=O)O,0.111

C8H10F3NO2 (±0.01 eV)

isomer,relative enthalpy (eV)
C=C[C@H](O/C=C/NC(C)=O)C(F)(F)F,0.155
C=C[C@H](O/C=C\NC(C)=O)C(F)(F)F,0.000

C4H10BNO4S (±0.02 eV)

isomer,relative enthalpy (eV)
C[S@](=O)COC(=N)CB(O)O,0.157
C[S@](=O)CN(C=O)CB(O)O,0.000
C[S@](=O)CC(=N)OCB(O)O,0.305

C9H16O (±0.009 eV)

isomer,relative enthalpy (eV)
C=C(C)[C@@H]1CC[C@H](O)CC1,0.012
C=C(C)[C@@H]1CC[C@@H](O)CC1,0.000